# Conformers of C1C[C@H]2NC[C@H]3CSC[C@@H]3[C@H]2CN1, calculated (gas phase, atoms numbered as in the SMILES, hydrogens last, from a machine-learned potential, ±0.4 kJ/mol)

conformer: shape | ΔE (kJ/mol)
1: N4 on C3 equatorial; C10 on C11 axial; C2 on C3 axial; C7 on C6 equatorial; C9 on C10 equatorial; C12 on C11 equatorial | 0.0
2: N4 on C3 equatorial; C10 on C11 axial; C2 on C3 axial; C7 on C6 equatorial; C9 on C10 equatorial; C12 on C11 equatorial | 4.4
3: differs in other angles | 22.8